Bonds broken and formed (computed, isolated molecules, 298.15 K, bond dissociation enthalpies in kcal/mol, ±0.5 kcal/mol)

CS(=O)(=O)CC(O)O + OO -> O + CS(=O)(=O)CC(O)OO: ΔH -4.0 kcal/mol
  broken: H-O in CS(=O)(=O)CC(O)O 109.2, O-O in OO 50.1
  formed: H-O in O 118.6, O-O in CS(=O)(=O)CC(O)OO 44.7

[N-]=[N+]=CC(=O)CN + [H][H] -> C=[N+]=[N-] + NCC=O: ΔH 4.2 kcal/mol
  broken: C-C in [N-]=[N+]=CC(=O)CN 87.3, H-H in [H][H] 104.1
  formed: C-H in C=[N+]=[N-] 98.3, C-H in NCC=O 88.9